# Conformers (computed, isolated molecules, atoms numbered as in the SMILES, hydrogens last, ±0.004 eV)

## N#C[C@@H]1CCC[C@@H]1O[C@@H]1OCNC[C@@H]1CN

conformer: shape, relative energy (eV)
1: C6-C7-O8-C9 100°; C7-O8-C9-O10 -76°; C13-C14-C15-N16 -179°; C14-C15-N16-H34 146°; O8 on C9 axial; C15 on C14 equatorial, 0.000
2: C6-C7-O8-C9 161°; C7-O8-C9-O10 -79°; C13-C14-C15-N16 -180°; C14-C15-N16-H34 159°; O8 on C9 axial; C15 on C14 equatorial, 0.005
3: C6-C7-O8-C9 142°; C7-O8-C9-O10 -67°; C13-C14-C15-N16 67°; C14-C15-N16-H34 71°; O8 on C9 axial; C15 on C14 equatorial, 0.048
4: C6-C7-O8-C9 163°; C7-O8-C9-O10 -63°; C13-C14-C15-N16 -47°; C14-C15-N16-H34 -68°; O8 on C9 axial; C15 on C14 equatorial; hydrogen bond N16-H···O8 2.27 Å, 0.097
5: C6-C7-O8-C9 76°; C7-O8-C9-O10 -88°; C13-C14-C15-N16 68°; C14-C15-N16-H34 -67°; O8 on C9 axial; C15 on C14 equatorial, 0.146

## N#C[C@@H]1CCC[C@@H]1O[C@@H]1OCNC[C@H]1CN

1: C6-C7-O8-C9 177°; C7-O8-C9-O10 -69°; C13-C14-C15-N16 63°; C14-C15-N16-H34 -95°, 0.000
2: C6-C7-O8-C9 94°; C7-O8-C9-O10 -63°; C13-C14-C15-N16 -62°; C14-C15-N16-H34 -60°; O8 on C9 equatorial; C15 on C14 equatorial, 0.003
3: C6-C7-O8-C9 134°; C7-O8-C9-O10 -78°; C13-C14-C15-N16 164°; C14-C15-N16-H34 52°; O8 on C9 equatorial; C15 on C14 equatorial, 0.007
4: C6-C7-O8-C9 64°; C7-O8-C9-O10 38°; C13-C14-C15-N16 70°; C14-C15-N16-H34 83°; O8 on C9 equatorial; C15 on C14 equatorial, 0.065
5: C6-C7-O8-C9 178°; C7-O8-C9-O10 -59°; C13-C14-C15-N16 -59°; C14-C15-N16-H34 71°, 0.107

## CC(=O)[C@@H]1c2c(cnc3cnncc23)C[C@@]1(C)C(C)(C)C

1: C1-C2-C4-C5 32°; C15-C16-C18-C19 57°, 0.000
2: C1-C2-C4-C5 -145°; C15-C16-C18-C19 177°, 0.020
3: C1-C2-C4-C5 -147°; C15-C16-C18-C19 -65°, 0.020

## CC(=O)[C@@H]1c2c(cnc3cnncc23)C[C@]1(C)C(C)(C)C

1: C1-C2-C4-C5 37°; C15-C16-C18-C19 180°, 0.000
2: C1-C2-C4-C5 -132°; C15-C16-C18-C19 172°, 0.057
3: C1-C2-C4-C5 -151°; C15-C16-C18-C19 -56°, 0.137

## C=C[C@@H](O/C=C/CC(=O)O)[N+](=O)[O-]

1: C1-C2-C3-O4 3°; C2-C3-O4-C5 -169°; C3-O4-C5-C6 -4°; C5-C6-C7-C8 -124°; C6-C7-C8-O9 -5°, 0.000
2: C1-C2-C3-O4 136°; C2-C3-O4-C5 -171°; C3-O4-C5-C6 -4°; C5-C6-C7-C8 -7°; C6-C7-C8-O9 0°, 0.074
3: C1-C2-C3-O4 -127°; C2-C3-O4-C5 -168°; C3-O4-C5-C6 -3°; C5-C6-C7-C8 129°; C6-C7-C8-O9 14°, 0.085
4: C1-C2-C3-O4 136°; C2-C3-O4-C5 -173°; C3-O4-C5-C6 -165°; C5-C6-C7-C8 126°; C6-C7-C8-O9 8°, 0.089

## C=C[C@@H](O/C=C\CC(=O)O)[N+](=O)[O-]

1: C1-C2-C3-O4 139°; C2-C3-O4-C5 -170°; C3-O4-C5-C6 -136°; C5-C6-C7-C8 148°; C6-C7-C8-O9 8°, 0.000
2: C1-C2-C3-O4 137°; C2-C3-O4-C5 -171°; C3-O4-C5-C6 -134°; C5-C6-C7-C8 -129°; C6-C7-C8-O9 -8°, 0.013
3: C1-C2-C3-O4 136°; C2-C3-O4-C5 -172°; C3-O4-C5-C6 172°; C5-C6-C7-C8 -140°; C6-C7-C8-O9 -12°, 0.027
4: C1-C2-C3-O4 4°; C2-C3-O4-C5 -167°; C3-O4-C5-C6 -133°; C5-C6-C7-C8 117°; C6-C7-C8-O9 -165°, 0.038
5: C1-C2-C3-O4 -131°; C2-C3-O4-C5 -167°; C3-O4-C5-C6 -138°; C5-C6-C7-C8 -124°; C6-C7-C8-O9 -6°, 0.051